Molecules in contact, computed (isolated molecules, best geometry found, against the relaxed molecules far apart, ±0.4 kJ/mol)

pair: energy gained on contact (kJ/mol)
- C#CC[C@@H](N)[SiH3] with Fc1ccccc1: 15.8
- C#C[C@@H]1CN1 with CS: 18.5
- CN(C=O)CS with c1cc[nH]c1: 25.8
- CNC(C)=O with Nc1ccccc1: 33.1
- CCO with CNC(C)=O: 33.9
- NCC(=O)C=O with c1ccncc1: 34.7
- O=C[O-] with S=C=S: 47.1
- CC(=O)[O-] with C#C: 49.7

16
C#C[C@@H]1CN1 and CS, energy gained on contact 18.5 kJ/mol
C -0.948 -1.255 -2.899
C -0.925 -0.761 -1.799
C -0.871 -0.157 -0.494
C -1.693 1.045 -0.215
N -0.237 1.172 -0.355
H -0.974 -1.697 -3.864
H -0.654 -0.821 0.332
H -2.318 1.415 -1.014
H -2.063 1.191 0.789
H -0.019 1.521 -1.282
C 2.161 -0.570 1.694
S 0.806 0.036 2.729
H 1.803 -0.818 0.698
H 2.545 -1.469 2.169
H 2.957 0.165 1.627
H 0.430 1.004 1.882

23
CN(C=O)CS and c1cc[nH]c1, energy gained on contact 25.8 kJ/mol
C 2.375 0.343 -1.633
N 1.039 -0.155 -1.871
C 0.124 -0.216 -0.881
O -1.049 -0.520 -1.037
C 0.623 -0.380 -3.230
S 0.304 1.137 -4.183
H 3.111 -0.347 -2.044
H 2.539 0.431 -0.562
H 2.510 1.323 -2.091
H 0.538 0.020 0.109
H 1.370 -0.974 -3.749
H -0.320 -0.917 -3.205
H 1.575 1.383 -4.516
C -1.154 -0.648 3.910
C -1.518 0.716 3.750
C -1.815 0.903 2.420
N -1.649 -0.290 1.776
C -1.242 -1.239 2.671
H -0.866 -1.139 4.823
H -1.563 1.469 4.517
H -2.135 1.781 1.887
H -1.736 -0.432 0.777
H -1.058 -2.251 2.359